Electron affinities of radicals (computed, gas phase, 298.15 K, machine-learned potential, ±0.5 kcal/mol)

radical: anion; electron affinity (kcal/mol)
- C#CCC1=CC(=O)NC(=O)[N]1: C#CCc1cc(=O)[nH]c(=O)[n-]1; 82.3
- C#CCC1=CC(=O)[N]C(=O)N1: C#CCc1cc(=O)[n-]c(=O)[nH]1; 89.9
- [C]#CCc1cc(=O)[nH]c(=O)[nH]1: [C-]#CCc1cc(=O)[nH]c(=O)[nH]1; 91.0